Bond lengths and angles, computed (gas phase, atoms numbered as in the SMILES, hydrogens last):

C=C(C)/C=C\CCl:

bond	length (Å)
C1=C2	1.339
C2-C3	1.502
C2-C4	1.472
C4=C5	1.340
C5-C6	1.486
C6-Cl7	1.803
C1-H8	1.082
C1-H9	1.081
C3-H10	1.091
C3-H11	1.087
C3-H12	1.091
C4-H13	1.085
C5-H14	1.083
C6-H15	1.084
C6-H16	1.085

angle	value (degrees)
C1-C2-C3	122.2
C1-C2-C4	122.2
C3-C2-C4	115.6
C2-C4-C5	127.3
C4-C5-C6	125.3
C5-C6-Cl7	111.1

C=C(C)/C=C\CN:

bond	length (Å)
C1=C2	1.339
C2-C3	1.502
C2-C4	1.471
C4=C5	1.340
C5-C6	1.496
C6-N7	1.465
C1-H8	1.080
C1-H9	1.081
C3-H10	1.091
C3-H11	1.091
C3-H12	1.088
C4-H13	1.085
C5-H14	1.084
C6-H15	1.093
C6-H16	1.093
N7-H17	1.012
N7-H18	1.011

angle	value (degrees)
C1-C2-C3	121.7
C1-C2-C4	122.7
C3-C2-C4	115.5
C2-C4-C5	127.4
C4-C5-C6	127.4
C5-C6-N7	109.0

C=C(C)/C=C\CN(C)C:

bond	length (Å)
C1=C2	1.338
C2-C3	1.502
C2-C4	1.471
C4=C5	1.340
C5-C6	1.496
C6-N7	1.458
N7-C8	1.451
N7-C9	1.453
C1-H10	1.081
C1-H11	1.080
C3-H12	1.088
C3-H13	1.091
C3-H14	1.091
C4-H15	1.086
C5-H16	1.084
C6-H17	1.094
C6-H18	1.101
C8-H19	1.089
C8-H20	1.102
C8-H21	1.089
C9-H22	1.102
C9-H23	1.089
C9-H24	1.088

angle	value (degrees)
C1-C2-C3	121.7
C1-C2-C4	122.8
C3-C2-C4	115.4
C2-C4-C5	127.4
C4-C5-C6	127.5
C5-C6-N7	110.8
C6-N7-C8	110.1
C6-N7-C9	110.5
C8-N7-C9	109.8

C=C(C)/C=C/CS:

bond	length (Å)
C1=C2	1.341
C2-C3	1.500
C2-C4	1.461
C4=C5	1.340
C5-C6	1.489
C6-S7	1.823
C1-H8	1.082
C1-H9	1.081
C3-H10	1.087
C3-H11	1.091
C3-H12	1.091
C4-H13	1.086
C5-H14	1.083
C6-H15	1.088
C6-H16	1.090
S7-H17	1.337

angle	value (degrees)
C1-C2-C3	121.6
C1-C2-C4	119.8
C3-C2-C4	118.6
C2-C4-C5	125.1
C4-C5-C6	123.2
C5-C6-S7	112.2